Isomers, calculated (gas phase, 298.15 K)

C13H19N (±0.2 kcal/mol):

isomer,enthalpy above the lowest of these (kcal/mol)
CC(C)(C)C/N=C\Cc1ccccc1,3.9
CC(C)(C)C/N=C/Cc1ccccc1,0.0

C3H5FN2O2 (±0.4 kcal/mol):

isomer,enthalpy above the lowest of these (kcal/mol)
O=CNC(=O)NCF,0.0
C/N=C(/CF)[N+](=O)[O-],106.2
O=[N+]([O-])C/N=C/CF,105.2
NC(=O)/C(CF)=N\O,50.0
O=[N+]([O-])C/C=N/CF,99.4

C5H9ClN2 (±0.18 kcal/mol):

isomer,enthalpy above the lowest of these (kcal/mol)
C=C[C@H](N)N/C=C/Cl,3.3
C=C[C@H](N)N/C=C\Cl,0.0